# Computed acidities (gas phase, 298.15 K, ±2 kJ/mol)

## C#CC(C=C)NC=C

ion formed        atom  deprotonation enthalpy (kJ/mol)
C#CC(C=C)[N-]C=C  N     1520.9
[C-]#CC(C=C)NC=C  C     1553.3

## C#CCC(C=C)NC=C

ion formed         atom  deprotonation enthalpy (kJ/mol)
C#CCC(C=C)[N-]C=C  N     1520.4
[C-]#CCC(C=C)NC=C  C     1550.8

## C=CC(C=O)NC=CO

ion formed         atom  deprotonation enthalpy (kJ/mol)
C=C[C-](C=O)NC=CO  C     1411.1
C=CC(C=O)NC=C[O-]  O     1456.2
C=CC(C=O)[N-]C=CO  N     1517.9